# Bond dissociation enthalpy by substituent, computed (gas phase, 298.15 K, ±0.02 eV)

substituent	molecule	product	bond dissociation enthalpy (eV)
formyl	O=Cc1ccc([N+](=O)[O-])[nH]1	O=Cc1c[c]c([N+](=O)[O-])[nH]1 + [H]	5.283
cyclopropyl	O=[N+]([O-])c1ccc(C2CC2)[nH]1	O=[N+]([O-])c1[c]cc(C2CC2)[nH]1 + [H]	5.263
dihydroxyboryl	O=[N+]([O-])c1ccc(B(O)O)[nH]1	O=[N+]([O-])c1[c]cc(B(O)O)[nH]1 + [H]	5.268
propynyl	CC#Cc1ccc([N+](=O)[O-])[nH]1	CC#Cc1c[c]c([N+](=O)[O-])[nH]1 + [H]	5.277
hydroxy	O=[N+]([O-])c1ccc(O)[nH]1	O=[N+]([O-])c1[c]cc(O)[nH]1 + [H]	5.271

substituent	molecule	product	bond dissociation enthalpy (eV)
chloro	COC(=O)c1cccc(CCl)c1	COC(=O)c1[c]ccc(CCl)c1 + [H]	4.945
chloromethyl	COC(=O)c1cccc(CCCl)c1	COC(=O)c1[c]ccc(CCCl)c1 + [H]	4.944
H	COC(=O)c1cccc(C)c1	COC(=O)c1[c]ccc(C)c1 + [H]	4.942
propargyl	C#CCCc1cccc(C(=O)OC)c1	C#CCCc1cc[c]c(C(=O)OC)c1 + [H]	4.939
aminomethyl	COC(=O)c1cccc(CCN)c1	COC(=O)c1[c]ccc(CCN)c1 + [H]	4.939